## Conformers, computed (isolated molecules, atoms numbered as in the SMILES, hydrogens last, ±0.4 kJ/mol)

### C[C@@H]1C[C@]2([C@@H](O)Cl)CC[C@H]2NC[C@H]1N(C)C(F)(F)F

| conformer | shape | relative energy (kJ/mol) |
| --- | --- | --- |
| 1 | C3-C4-C5-O6 163°; C4-C5-O6-H27 -55°; C12-C13-N14-C15 52°; C13-N14-C16-F17 -51°; hydrogen bond O6-H···N11 1.99 Å | 0.00 |
| 2 | C3-C4-C5-O6 172°; C4-C5-O6-H27 177°; C12-C13-N14-C15 -82°; C13-N14-C16-F17 -83° | 6.69 |
| 3 | C3-C4-C5-O6 165°; C4-C5-O6-H27 -57°; C12-C13-N14-C15 -83°; C13-N14-C16-F17 -83°; hydrogen bond O6-H···N11 2.00 Å | 7.64 |
| 4 | C3-C4-C5-O6 81°; C4-C5-O6-H27 47°; C12-C13-N14-C15 -85°; C13-N14-C16-F17 158°; hydrogen bond O6-H···N11 1.82 Å | 18.19 |

### C[C@@H]1C[C@@]2(/C=N/O)CNN[C@H]2S1

| conformer | shape | relative energy (kJ/mol) |
| --- | --- | --- |
| 1 | C3-C4-C5-N6 -122°; C5-N6-O7-H20 -179° | 0.00 |
| 2 | C3-C4-C5-N6 9°; C5-N6-O7-H20 -180° | 7.79 |
| 3 | C3-C4-C5-N6 123°; C5-N6-O7-H20 179° | 9.59 |

### C[C@@H]1C[C@@]2(/C=N\O)CNN[C@H]2S1

| conformer | shape | relative energy (kJ/mol) |
| --- | --- | --- |
| 1 | C3-C4-C5-N6 71°; C5-N6-O7-H20 179° | 0.00 |
| 2 | C3-C4-C5-N6 71°; C5-N6-O7-H20 179° | 5.76 |
| 3 | C3-C4-C5-N6 -179°; C5-N6-O7-H20 179°; hydrogen bond N9-H···O7 2.18 Å | 6.53 |
| 4 | C3-C4-C5-N6 -66°; C5-N6-O7-H20 -180° | 15.25 |
| 5 | C3-C4-C5-N6 -171°; C5-N6-O7-H20 179° | 15.53 |

### C[C@@H]1C[C@]2(/C=N/O)CNN[C@H]2S1

| conformer | shape | relative energy (kJ/mol) |
| --- | --- | --- |
| 1 | C3-C4-C5-N6 -17°; C5-N6-O7-H20 -179° | 0.00 |
| 2 | C3-C4-C5-N6 -35°; C5-N6-O7-H20 -179° | 2.05 |
| 3 | C3-C4-C5-N6 -103°; C5-N6-O7-H20 179° | 4.64 |
| 4 | C3-C4-C5-N6 142°; C5-N6-O7-H20 179°; hydrogen bond N10-H···N6 2.17 Å | 10.62 |
| 5 | C3-C4-C5-N6 -37°; C5-N6-O7-H20 -3° | 18.23 |

### C[C@@H]1C[C@@]2(Cl)C[C@@H](O)NCO[C@]2(C)[C@](C)(SC(F)F)[C@H](C)N1

| conformer | shape | relative energy (kJ/mol) |
| --- | --- | --- |
| 1 | C6-C7-O8-H32 170°; C12-C14-S16-C17 87°; C14-S16-C17-F18 -161° | 0.00 |
| 2 | C6-C7-O8-H32 171°; C12-C14-S16-C17 66°; C14-S16-C17-F18 -105° | 0.17 |
| 3 | C6-C7-O8-H32 168°; C12-C14-S16-C17 -99°; C14-S16-C17-F18 -77° | 10.93 |
| 4 | C6-C7-O8-H32 -59°; C12-C14-S16-C17 86°; C14-S16-C17-F18 -162° | 13.36 |

### C[C@@H]1C[C@]2(Cl)C[C@@H](O)NCO[C@@]2(C)[C@@](C)(SC(F)F)[C@H](C)N1

| conformer | shape | relative energy (kJ/mol) |
| --- | --- | --- |
| 1 | C6-C7-O8-H32 176°; C12-C14-S16-C17 -153°; C14-S16-C17-F18 87° | 0.00 |
| 2 | C6-C7-O8-H32 -169°; C12-C14-S16-C17 -87°; C14-S16-C17-F18 -88° | 11.15 |
| 3 | C6-C7-O8-H32 176°; C12-C14-S16-C17 -50°; C14-S16-C17-F18 177° | 14.17 |
| 4 | C6-C7-O8-H32 44°; C12-C14-S16-C17 66°; C14-S16-C17-F18 39° | 18.07 |